Isomers of C14H20 (calculated, isolated molecules, 298.15 K, ±0.2 kcal/mol):

isomer	enthalpy above the lowest of these (kcal/mol)
CC[C@H]1CCC[C@@H]1Cc1ccccc1	0.0
CC[C@H]1CCC[C@H]1Cc1ccccc1	1.3